## Heats of reaction, calculated (gas phase, 298.15 K, from a machine-learned potential, ±0.8 kcal/mol)

{"reaction": "C(#Cc1nccnn1)C=Cc1ncccn1 + methane, C -> C=Cc1ncccn1 + CC#Cc1nccnn1", "reaction_enthalpy_kcal_per_mol": 6.6}
{"reaction": "COC(=O)c1cccc(C=CCC(=O)O)c1 + water, O -> COC(=O)c1cccc(CC(O)CC(=O)O)c1", "reaction_enthalpy_kcal_per_mol": -11.5}
{"reaction": "NC(Br)C(=O)NC[N+](=O)[O-] + chlorine, ClCl -> NC(Br)C(=O)NC(Cl)[N+](=O)[O-] + hydrogen chloride, Cl", "reaction_enthalpy_kcal_per_mol": -23.8}
{"reaction": "CC(=O)OCC#CCC(F)(F)F + methane, C -> CCC#CCOC(C)=O + fluoroform, FC(F)F", "reaction_enthalpy_kcal_per_mol": 6.9}